One bond to hydrogen stretched or pressed: calculated positions (Å) and forces (eV/Å, ±0.009); atoms in the order of the SMILES, hydrogens last

| molecule | bond | relaxed length (Å) | length (Å) | force on H, away from its neighbour (eV/Å) | energy above the relaxed shape (eV) |
| --- | --- | --- | --- | --- | --- |
| Fc1ccc([C@@H]2CC[C@@H]2Br)cc1 | C7–H16 | 1.087 | 1.001 | 3.728 | 0.148 |
| OC[C@@H]1C[C@@H]1/C=C\c1ccncc1 | C7–H22 | 1.083 | 1.300 | -4.093 | 0.543 |

Fc1ccc([C@@H]2CC[C@@H]2Br)cc1

atom x y z Fx Fy Fz
F1 -1.082 1.516 4.169 -0.002 -0.003 -0.010
C2 -0.760 0.970 2.984 0.033 0.005 -0.016
C3 0.536 1.090 2.522 -0.024 -0.004 0.034
C4 0.858 0.523 1.292 0.006 0.008 -0.007
C5 -0.098 -0.152 0.541 -0.016 -0.008 -0.008
C6 0.246 -0.780 -0.772 -0.032 0.047 -0.024
C7 1.524 -0.387 -1.543 -2.877 1.960 -0.542
C8 0.741 -0.616 -2.854 -0.044 0.032 0.007
C9 -0.564 -0.464 -2.055 -0.027 -0.005 -0.018
Br10 -1.216 1.367 -2.108 0.003 -0.008 0.005
C11 -1.397 -0.253 1.043 0.002 -0.010 -0.030
C12 -1.740 0.308 2.264 -0.023 0.009 0.043
H13 1.270 1.616 3.114 0.004 0.004 -0.002
H14 1.868 0.615 0.919 -0.001 0.000 -0.002
H15 0.222 -1.870 -0.672 0.007 -0.017 0.005
H16 2.349 -0.931 -1.386 3.053 -2.061 0.576
H17 1.751 0.669 -1.408 -0.064 0.051 -0.013
H18 0.900 0.072 -3.678 -0.008 -0.006 0.003
H19 0.841 -1.643 -3.208 0.011 0.001 0.000
H20 -1.418 -1.084 -2.304 -0.008 0.004 -0.002
H21 -2.156 -0.765 0.466 0.003 0.001 0.002
H22 -2.743 0.243 2.660 0.004 0.000 -0.004

OC[C@@H]1C[C@@H]1/C=C\c1ccncc1

atom x y z Fx Fy Fz
O1 1.994 1.772 -1.035 -0.016 -0.015 -0.023
C2 2.436 1.720 0.312 0.022 0.011 0.011
C3 1.293 1.608 1.280 0.006 -0.028 0.004
C4 1.439 0.798 2.532 0.001 -0.012 -0.019
C5 0.576 0.275 1.413 -0.046 0.057 0.023
C6 1.027 -0.891 0.629 0.181 -0.275 -0.093
C7 0.327 -1.531 -0.322 1.446 -2.958 -1.435
C8 -1.006 -1.176 -0.829 0.080 -0.240 -0.097
C9 -1.467 0.138 -0.934 0.047 0.039 0.019
C10 -2.738 0.371 -1.446 0.004 -0.032 0.002
N11 -3.570 -0.590 -1.854 -0.014 0.037 -0.007
C12 -3.119 -1.844 -1.765 0.033 0.003 0.024
C13 -1.865 -2.181 -1.277 -0.050 -0.030 -0.006
H14 1.592 0.923 -1.236 0.011 0.016 0.002
H15 3.135 0.891 0.459 -0.004 -0.002 0.003
H16 2.985 2.645 0.481 -0.009 -0.012 0.003
H17 0.653 2.478 1.329 -0.009 0.012 0.001
H18 2.386 0.299 2.687 -0.007 0.001 -0.002
H19 0.952 1.142 3.431 0.002 0.000 -0.009
H20 -0.493 0.347 1.558 -0.007 -0.001 0.001
H21 2.006 -1.291 0.873 -0.030 0.031 -0.001
H22 0.848 -2.606 -0.835 -1.647 3.384 1.609
H23 -0.844 0.975 -0.652 -0.003 -0.001 -0.006
H24 -3.103 1.386 -1.539 -0.001 0.003 0.001
H25 -3.796 -2.617 -2.106 -0.006 -0.015 -0.002
H26 -1.560 -3.219 -1.239 0.015 0.026 -0.004